## Enthalpies of homolysis of O=Cc1nc(F)co1 (computed, isolated molecules, 298.15 K, machine-learned potential, ±1.9 kJ/mol)

bond: radicals formed, enthalpy of homolysis (kJ/mol)
- C-F: O=Cc1n[c]co1 + [F], 539.9
- C-H: O=Cc1nc(F)[c]o1 + [H], 516.8
- C-C: [CH]=O + Fc1co[c]n1, 429.9
- C-H: O=[C]c1nc(F)co1 + [H], 390.9